# Enthalpies of isomers, calculated (isolated molecules, 298.15 K, ±0.3 kcal/mol)

## C7H14FNO

isomer: enthalpy above the lowest of these (kcal/mol)
OCC[C@H]1NCCC[C@H]1F: 0.7
OCC[C@H]1NCCC[C@@H]1F: 0.0

## C13H18ClFN6O3

O=C([C@H]1CC[C@@H](Cl)[C@H]2NN(/C=N\O)C[C@H]2[C@H]1F)n1ncc(CO)n1: 5.1
O=C([C@H]1CC[C@H](Cl)[C@H]2NN(/C=N\O)C[C@H]2[C@@H]1F)n1ncc(CO)n1: 3.4
O=C([C@H]1CC[C@H](Cl)[C@@H]2NN(/C=N/O)C[C@@H]2[C@H]1F)n1ncc(CO)n1: 3.2
O=C([C@H]1CC[C@H](Cl)[C@@H]2NN(/C=N/O)C[C@H]2[C@H]1F)n1ncc(CO)n1: 0.0